# Computed isomers (gas phase, 298.15 K)

## C13H11NO4 (±0.8 kcal/mol)

{"isomer": "N#Cc1ccc([C@H]2C(=O)OC[C@@H]2CC(=O)O)cc1", "delta_h_relative_to_the_lowest_isomer_listed_kcal_per_mol": 0.0}
{"isomer": "O=C(Oc1ncco1)c1cc(CO)cc2c1CC2", "delta_h_relative_to_the_lowest_isomer_listed_kcal_per_mol": 53.2}
{"isomer": "C=C/C=C(/C(C)=O)C(=O)c1ccc([N+](=O)[O-])cc1", "delta_h_relative_to_the_lowest_isomer_listed_kcal_per_mol": 103.1}
{"isomer": "CC#C/C(O)=C/C(=O)Cc1ccc([N+](=O)[O-])cc1", "delta_h_relative_to_the_lowest_isomer_listed_kcal_per_mol": 115.8}
{"isomer": "C#CCCC(=O)/C=C(\\O)c1ccc([N+](=O)[O-])cc1", "delta_h_relative_to_the_lowest_isomer_listed_kcal_per_mol": 116.8}
{"isomer": "CC#C[C@H](O)/C=C/C(=O)c1ccc([N+](=O)[O-])cc1", "delta_h_relative_to_the_lowest_isomer_listed_kcal_per_mol": 133.7}

## C8H12N4O4S2 (±0.3 kcal/mol)

{"isomer": "COc1nc2c([nH]1)[C@H](/C=N\\O)N[C@@H](S(C)(=O)=O)S2", "delta_h_relative_to_the_lowest_isomer_listed_kcal_per_mol": 0.0}
{"isomer": "COc1nc2c([nH]1)[C@H](/C=N/O)N[C@@H](S(C)(=O)=O)S2", "delta_h_relative_to_the_lowest_isomer_listed_kcal_per_mol": 0.4}
{"isomer": "COc1nc2c([nH]1)[C@H](/C=N\\O)N[C@H](S(C)(=O)=O)S2", "delta_h_relative_to_the_lowest_isomer_listed_kcal_per_mol": 0.6}
{"isomer": "COc1nc2c([nH]1)[C@H](/C=N/O)N[C@H](S(C)(=O)=O)S2", "delta_h_relative_to_the_lowest_isomer_listed_kcal_per_mol": 1.3}

## C6H5F3N2O2 (±0.6 kcal/mol)

{"isomer": "O=C(Nc1ccco1)NC(F)(F)F", "delta_h_relative_to_the_lowest_isomer_listed_kcal_per_mol": 0.0}
{"isomer": "N#CC/C=N/C(=O)COC(F)(F)F", "delta_h_relative_to_the_lowest_isomer_listed_kcal_per_mol": 23.0}

## C10H11ClF2O2 (±0.7 kcal/mol)

{"isomer": "O[C@H](CC(F)F)[C@H](O)c1ccc(Cl)cc1", "delta_h_relative_to_the_lowest_isomer_listed_kcal_per_mol": 0.0}
{"isomer": "FC(F)COCOCc1ccc(Cl)cc1", "delta_h_relative_to_the_lowest_isomer_listed_kcal_per_mol": 20.2}

## C15H16N2O2S (±0.3 kcal/mol)

{"isomer": "O=C[C@]12C[C@H](Nc3cccc4c(CO)scc34)N[C@H]1C2", "delta_h_relative_to_the_lowest_isomer_listed_kcal_per_mol": 0.0}
{"isomer": "O=C[C@]12C[C@@H](Nc3cccc4c(CO)scc34)N[C@H]1C2", "delta_h_relative_to_the_lowest_isomer_listed_kcal_per_mol": 1.3}

## C6H11BO3 (±0.2 kcal/mol)

{"isomer": "CO/C=C(\\B(O)O)C1CC1", "delta_h_relative_to_the_lowest_isomer_listed_kcal_per_mol": 0.0}
{"isomer": "CO/C=C(/B(O)O)C1CC1", "delta_h_relative_to_the_lowest_isomer_listed_kcal_per_mol": 0.5}